**Conformers of C=CN(C(=O)[C@@H](C)O[C@H]1CC[C@H](N(C)C)C1)C1CC1 (computed, gas phase, atoms numbered as in the SMILES, hydrogens last, ±0.4 kJ/mol)**

{"conformer": "1", "shape": "C1-C2-N3-C4 -166°; C2-N3-C4-O5 -9°; N3-C4-C6-C7 115°; C4-C6-O8-C9 64°; C6-O8-C9-C10 69°", "delta_e_kj_per_mol": 0.00}
{"conformer": "2", "shape": "C1-C2-N3-C4 -165°; C2-N3-C4-O5 168°; N3-C4-C6-C7 -70°; C4-C6-O8-C9 56°; C6-O8-C9-C10 74°", "delta_e_kj_per_mol": 2.46}
{"conformer": "3", "shape": "C1-C2-N3-C4 -166°; C2-N3-C4-O5 163°; N3-C4-C6-C7 -178°; C4-C6-O8-C9 173°; C6-O8-C9-C10 177°", "delta_e_kj_per_mol": 3.81}
{"conformer": "4", "shape": "C1-C2-N3-C4 -163°; C2-N3-C4-O5 165°; N3-C4-C6-C7 179°; C4-C6-O8-C9 171°; C6-O8-C9-C10 173°", "delta_e_kj_per_mol": 4.62}
{"conformer": "5", "shape": "C1-C2-N3-C4 -165°; C2-N3-C4-O5 -16°; N3-C4-C6-C7 179°; C4-C6-O8-C9 -73°; C6-O8-C9-C10 71°", "delta_e_kj_per_mol": 5.07}